**Computed geometry (gas phase, Å, at the energy minimum)**

26
C7H17NO
C -0.778 -0.103 -2.758
H 0.959 -0.822 -0.843
H -1.599 0.813 -1.006
H 2.378 0.886 0.046
H 1.560 -0.313 2.743
H -1.670 -1.320 0.316
H -0.324 1.349 2.610
H -0.014 1.417 -1.477
C 0.049 -0.432 -0.373
H 1.942 -1.329 1.353
H -1.446 0.185 1.923
H -1.127 0.658 -3.457
H 0.202 -0.448 -3.113
C 1.137 -0.796 1.862
C -0.668 0.908 1.673
H -0.382 -2.313 0.353
C 1.563 1.309 0.637
C -0.614 0.512 -1.374
O -1.722 -1.152 -2.800
H 1.988 1.691 1.565
N -0.837 -1.593 -0.191
H -1.543 -1.689 -2.014
H -1.118 1.702 1.078
C 0.502 0.251 0.944
H 1.152 2.157 0.092
H 0.408 -1.527 2.212

Structure: CC(C)(C)[C@@H](N)CCO